Computed reaction enthalpies from bond strengths (isolated molecules, 298.15 K, bond dissociation enthalpies in kJ/mol, from a machine-learned potential, ±3 kJ/mol):

c1ncc2c(n1)CC1CCCC1C2 + chlorine (ClCl) → Clc1ncnc2c1CC1CCCC1C2 + hydrogen chloride (Cl): ΔH -131 kJ/mol
  broken: C-H in c1ncc2c(n1)CC1CCCC1C2 446, Cl-Cl in chlorine (ClCl) 242
  formed: C-Cl in Clc1ncnc2c1CC1CCCC1C2 388, H-Cl in hydrogen chloride (Cl) 431